Reaction enthalpies from bond strengths, calculated (gas phase, 298.15 K, bond dissociation enthalpies in kcal/mol, from a machine-learned potential, ±0.5 kcal/mol)

CC(C)c1cnc(C(F)(F)F)nc1 + [H][H] (hydrogen) → CC(C)c1cncnc1 + FC(F)F (fluoroform)
Broken: C-C in CC(C)c1cnc(C(F)(F)F)nc1 104.0, H-H in [H][H] (hydrogen) 104.1
Formed: C-H in CC(C)c1cncnc1 109.1, C-H in FC(F)F (fluoroform) 106.6
ΔH = 208.1 - 215.7 = -7.6 kcal/mol

CSC(=O)CBr + [H][H] (hydrogen) → CBr (bromomethane) + CSC=O
Broken: C-C in CSC(=O)CBr 78.8, H-H in [H][H] (hydrogen) 104.1
Formed: C-H in CBr (bromomethane) 100.6, C-H in CSC=O 88.3
ΔH = 182.9 - 188.9 = -6.0 kcal/mol

CC(=O)NCSCc1ccco1 + N (ammonia) → Nc1ccco1 (2-aminofuran) + CSCNC(C)=O
Broken: C-C in CC(=O)NCSCc1ccco1 106.4, N-H in N (ammonia) 107.2
Formed: C-N in Nc1ccco1 (2-aminofuran) 111.0, C-H in CSCNC(C)=O 94.4
ΔH = 213.6 - 205.4 = 8.2 kcal/mol

Oc1nccc(C2CC2)n1 + S (hydrogen sulfide) → Sc1nccc(C2CC2)n1 + O (water)
Broken: C-O in Oc1nccc(C2CC2)n1 117.9, S-H in S (hydrogen sulfide) 90.9
Formed: C-S in Sc1nccc(C2CC2)n1 87.0, O-H in O (water) 118.6
ΔH = 208.8 - 205.6 = 3.2 kcal/mol